Computed conformers (gas phase, atoms numbered as in the SMILES, hydrogens last, from a machine-learned potential, ±0.1 kcal/mol):

CC(C)(C)c1cc2cccc(CN)c2[nH]1:

conformer: shape, energy above the lowest (kcal/mol)
- 1: C1-C2-C5-C6 0°; C10-C11-C12-N13 139°; C11-C12-N13-H31 -64°; hydrogen bond N15-H···N13 2.27 Å, 0.00
- 2: C1-C2-C5-C6 179°; C10-C11-C12-N13 -139°; C11-C12-N13-H31 -180°; hydrogen bond N15-H···N13 2.28 Å, 1.22
- 3: C1-C2-C5-C6 0°; C10-C11-C12-N13 -100°; C11-C12-N13-H31 -53°, 3.56
- 4: C1-C2-C5-C6 -180°; C10-C11-C12-N13 -101°; C11-C12-N13-H31 -52°, 4.72
- 5: C1-C2-C5-C6 180°; C10-C11-C12-N13 -69°; C11-C12-N13-H31 -55°, 6.36

C=CC/C=C/O[C@H](C=C)CN:

- 1: C1-C2-C3-C4 -122°; C2-C3-C4-C5 117°; C4-C5-O6-C7 8°; C5-O6-C7-C8 -82°; O6-C7-C8-C9 -8°, 0.00
- 2: C1-C2-C3-C4 116°; C2-C3-C4-C5 -13°; C4-C5-O6-C7 7°; C5-O6-C7-C8 -80°; O6-C7-C8-C9 -11°, 0.01
- 3: C1-C2-C3-C4 -120°; C2-C3-C4-C5 -115°; C4-C5-O6-C7 -176°; C5-O6-C7-C8 -72°; O6-C7-C8-C9 124°, 0.21
- 4: C1-C2-C3-C4 9°; C2-C3-C4-C5 -113°; C4-C5-O6-C7 -171°; C5-O6-C7-C8 -72°; O6-C7-C8-C9 124°, 0.29

C=CC/C=C\O[C@H](C=C)CN:

- 1: C1-C2-C3-C4 -7°; C2-C3-C4-C5 83°; C4-C5-O6-C7 -178°; C5-O6-C7-C8 -83°; O6-C7-C8-C9 -3°, 0.00
- 2: C1-C2-C3-C4 10°; C2-C3-C4-C5 -117°; C4-C5-O6-C7 162°; C5-O6-C7-C8 -79°; O6-C7-C8-C9 -6°, 0.06
- 3: C1-C2-C3-C4 117°; C2-C3-C4-C5 109°; C4-C5-O6-C7 165°; C5-O6-C7-C8 -80°; O6-C7-C8-C9 -5°, 0.23
- 4: C1-C2-C3-C4 -117°; C2-C3-C4-C5 -120°; C4-C5-O6-C7 165°; C5-O6-C7-C8 -80°; O6-C7-C8-C9 -6°, 0.23
- 5: C1-C2-C3-C4 -8°; C2-C3-C4-C5 114°; C4-C5-O6-C7 175°; C5-O6-C7-C8 -75°; O6-C7-C8-C9 -9°, 0.50

COC/C=N/Cc1ccc(C(F)(F)F)cc1:

- 1: C1-O2-C3-C4 -72°; O2-C3-C4-N5 128°; C4-N5-C6-C7 121°; N5-C6-C7-C8 -126°; C9-C10-C11-F12 -100°, 0.00
- 2: C1-O2-C3-C4 73°; O2-C3-C4-N5 -133°; C4-N5-C6-C7 -124°; N5-C6-C7-C8 -51°; C9-C10-C11-F12 -164°, 0.01
- 3: C1-O2-C3-C4 -71°; O2-C3-C4-N5 129°; C4-N5-C6-C7 124°; N5-C6-C7-C8 173°; C9-C10-C11-F12 -46°, 0.09
- 4: C1-O2-C3-C4 179°; O2-C3-C4-N5 138°; C4-N5-C6-C7 126°; N5-C6-C7-C8 176°; C9-C10-C11-F12 -153°, 0.20
- 5: C1-O2-C3-C4 177°; O2-C3-C4-N5 140°; C4-N5-C6-C7 119°; N5-C6-C7-C8 -64°; C9-C10-C11-F12 6°, 0.49

COC/C=N\Cc1ccc(C(F)(F)F)cc1:

- 1: C1-O2-C3-C4 -65°; O2-C3-C4-N5 -51°; C4-N5-C6-C7 104°; N5-C6-C7-C8 -133°; C9-C10-C11-F12 -35°, 0.00
- 2: C1-O2-C3-C4 65°; O2-C3-C4-N5 52°; C4-N5-C6-C7 -106°; N5-C6-C7-C8 -51°; C9-C10-C11-F12 -82°, 0.01
- 3: C1-O2-C3-C4 -71°; O2-C3-C4-N5 138°; C4-N5-C6-C7 -81°; N5-C6-C7-C8 -41°; C9-C10-C11-F12 -151°, 0.56

CO[C@H]1C[C@H](C(F)(F)F)OC1=O:

- 1: C1-O2-C3-C4 166°; C4-C5-C6-F7 -175°, 0.00
- 2: C1-O2-C3-C4 177°; C4-C5-C6-F7 -58°, 0.02
- 3: C1-O2-C3-C4 78°; C4-C5-C6-F7 66°, 2.00
- 4: C1-O2-C3-C4 -68°; C4-C5-C6-F7 65°, 2.26